Conformers (computed, gas phase, atoms numbered as in the SMILES, hydrogens last, from a machine-learned potential, ±0.004 eV):

C=C[C@@H]1[C@@H](NN)[C@@]1(C)CN

conformer: shape | ΔE (eV)
- 1: C1-C2-C3-C4 -146°; C3-C4-N5-N6 -80°; C4-N5-N6-H17 -32°; C4-C7-C9-N10 -77°; C7-C9-N10-H24 -163° | 0.000
- 2: C1-C2-C3-C4 -149°; C3-C4-N5-N6 140°; C4-N5-N6-H17 -32°; C4-C7-C9-N10 -87°; C7-C9-N10-H24 170°; hydrogen bond N6-H···N10 2.27 Å | 0.009
- 3: C1-C2-C3-C4 -149°; C3-C4-N5-N6 -81°; C4-N5-N6-H17 -30°; C4-C7-C9-N10 -81°; C7-C9-N10-H24 63° | 0.026
- 4: C1-C2-C3-C4 -148°; C3-C4-N5-N6 -84°; C4-N5-N6-H17 -32°; C4-C7-C9-N10 147°; C7-C9-N10-H24 60° | 0.030
- 5: C1-C2-C3-C4 -16°; C3-C4-N5-N6 -93°; C4-N5-N6-H17 -33°; C4-C7-C9-N10 -79°; C7-C9-N10-H24 170° | 0.043

C=C[C@@H]1[C@@H](NN)[C@]1(C)CN

- 1: C1-C2-C3-C4 -151°; C3-C4-N5-N6 159°; C4-N5-N6-H17 32°; C4-C7-C9-N10 -147°; C7-C9-N10-H24 -177° | 0.000
- 2: C1-C2-C3-C4 -149°; C3-C4-N5-N6 161°; C4-N5-N6-H17 -83°; C4-C7-C9-N10 85°; C7-C9-N10-H24 64° | 0.041
- 3: C1-C2-C3-C4 -150°; C3-C4-N5-N6 158°; C4-N5-N6-H17 -156°; C4-C7-C9-N10 -145°; C7-C9-N10-H24 54° | 0.052
- 4: C1-C2-C3-C4 -150°; C3-C4-N5-N6 -86°; C4-N5-N6-H17 83°; C4-C7-C9-N10 85°; C7-C9-N10-H24 62° | 0.059
- 5: C1-C2-C3-C4 -163°; C3-C4-N5-N6 160°; C4-N5-N6-H17 -85°; C4-C7-C9-N10 -31°; C7-C9-N10-H24 -86° | 0.112